Computed conformers (isolated molecules, atoms numbered as in the SMILES, hydrogens last, ±0.1 kcal/mol)

**C#CC[C@@H](CO)C(=O)NCC(C)=O**

conformer: shape | energy above the lowest (kcal/mol)
- 1: C2-C3-C4-C5 171°; C3-C4-C5-O6 -176°; C4-C5-O6-H20 -81°; C3-C4-C7-O8 -32°; C4-C7-N9-C10 162°; hydrogen bond O6-H···O13 1.94 Å | 0.00
- 2: C2-C3-C4-C5 172°; C3-C4-C5-O6 56°; C4-C5-O6-H20 59°; C3-C4-C7-O8 -95°; C4-C7-N9-C10 -171°; hydrogen bond O6-H···O8 1.99 Å | 0.18
- 3: C2-C3-C4-C5 171°; C3-C4-C5-O6 56°; C4-C5-O6-H20 59°; C3-C4-C7-O8 -96°; C4-C7-N9-C10 -171°; hydrogen bond O6-H···O8 2.00 Å | 0.19
- 4: C2-C3-C4-C5 65°; C3-C4-C5-O6 56°; C4-C5-O6-H20 51°; C3-C4-C7-O8 -77°; C4-C7-N9-C10 -179°; hydrogen bond O6-H···O8 1.98 Å | 1.28
- 5: C2-C3-C4-C5 64°; C3-C4-C5-O6 -165°; C4-C5-O6-H20 -176°; C3-C4-C7-O8 16°; C4-C7-N9-C10 -179°; hydrogen bond N9-H···O6 2.00 Å | 2.87

**CC(=O)Nc1nc(F)nc(N)c1/C=N/O**

- 1: C1-C2-N4-C5 -162°; C2-N4-C5-N6 127°; N9-C10-N11-H20 178°; C10-C12-C13-N14 -11°; C13-N14-O15-H23 176°; hydrogen bond N11-H···N14 1.97 Å | 0.00
- 2: C1-C2-N4-C5 6°; C2-N4-C5-N6 13°; N9-C10-N11-H20 -2°; C10-C12-C13-N14 10°; C13-N14-O15-H23 -179°; hydrogen bond N11-H···N14 1.97 Å | 0.89
- 3: C1-C2-N4-C5 -1°; C2-N4-C5-N6 1°; N9-C10-N11-H20 11°; C10-C12-C13-N14 171°; C13-N14-O15-H23 -179°; hydrogen bond N4-H···N14 1.91 Å | 1.40
- 4: C1-C2-N4-C5 -177°; C2-N4-C5-N6 10°; N9-C10-N11-H20 11°; C10-C12-C13-N14 170°; C13-N14-O15-H23 180°; hydrogen bond N4-H···N14 1.91 Å | 5.91

**CC(=O)Nc1nc(F)nc(N)c1/C=N\O**

- 1: C1-C2-N4-C5 14°; C2-N4-C5-N6 10°; N9-C10-N11-H20 10°; C10-C12-C13-N14 134°; C13-N14-O15-H23 -180°; hydrogen bond N4-H···O15 1.94 Å | 0.00
- 2: C1-C2-N4-C5 -167°; C2-N4-C5-N6 132°; N9-C10-N11-H20 -156°; C10-C12-C13-N14 -49°; C13-N14-O15-H23 -172°; hydrogen bond N11-H···O15 1.90 Å | 0.40

**CN(C)[C@@H]1CC[C@H]2C[C@@H]2C1**

- 1: C1-N2-C4-C5 -41° | 0.00
- 2: C1-N2-C4-C5 -167° | 1.82
- 3: C1-N2-C4-C5 57° | 2.47

**CN(C)[C@@H]1CC[C@H]2C[C@H]2C1**

- 1: C1-N2-C4-C5 49° | 0.00
- 2: C1-N2-C4-C5 -62° | 0.13
- 3: C1-N2-C4-C5 173° | 2.30
- 4: C1-N2-C4-C5 72° | 2.59
- 5: C1-N2-C4-C5 80° | 2.60

**C#Cc1nc(/N=C(/C#N)[C@@H]2CCN(P(C)C)[C@H](C=C)C2)no1**

- 1: N4-C5-N6-C7 46°; N6-C7-C10-C11 -162°; C12-N13-P14-C15 41°; N13-C17-C18-C19 135°; C7 on C10 equatorial; P14 on N13 equatorial; C18 on C17 equatorial | 0.00
- 2: N4-C5-N6-C7 49°; N6-C7-C10-C11 -108°; C12-N13-P14-C15 104°; N13-C17-C18-C19 0° | 0.25
- 3: N4-C5-N6-C7 -47°; N6-C7-C10-C11 -128°; C12-N13-P14-C15 -109°; N13-C17-C18-C19 -130°; C7 on C10 equatorial; P14 on N13 axial; C18 on C17 equatorial | 0.99
- 4: N4-C5-N6-C7 72°; N6-C7-C10-C11 34°; C12-N13-P14-C15 41°; N13-C17-C18-C19 134°; C7 on C10 equatorial; P14 on N13 equatorial; C18 on C17 equatorial | 1.64
- 5: N4-C5-N6-C7 -52°; N6-C7-C10-C11 -130°; C12-N13-P14-C15 55°; N13-C17-C18-C19 120° | 1.92